# Computed vibrations (gas phase, harmonic)

## Nc1ccc(/C=C/C=C/C=C/CF)cc1, C13H14FN

Frequencies (harmonic, cm-1): 22, 34, 45, 59, 108, 124, 159, 180, 215, 252, 263, 288, 326, 372, 397, 415, 424, 435, 514, 523, 560, 592, 616, 653, 730, 803, 809, 824, 835, 864, 868, 896, 942, 955, 970, 982, 986, 1024, 1028, 1030, 1089, 1125, 1146, 1164, 1183, 1199, 1223, 1246, 1261, 1297, 1313, 1321, 1327, 1330, 1338, 1360, 1376, 1414, 1471, 1515, 1557, 1622, 1644, 1654, 1667, 1678, 1699, 3053, 3108, 3136, 3137, 3138, 3149, 3158, 3163, 3169, 3172, 3185, 3195, 3570, 3674
Zero-point energy: 149.2 kcal/mol
Entropy at 298.15 K (vibrations below 60 cm^-1 counted as 60): 513.6 J/(mol K)
Rotational constants (GHz): 3.500, 0.125, 0.122

## Nc1ccc(/C=C/C=C/C=C\CF)cc1, C13H14FN

Frequencies (harmonic, cm-1): 19, 31, 46, 52, 80, 135, 151, 202, 218, 240, 288, 294, 336, 370, 396, 410, 418, 492, 516, 537, 564, 606, 639, 653, 730, 764, 808, 823, 829, 856, 868, 892, 942, 956, 970, 982, 994, 1022, 1026, 1031, 1054, 1089, 1146, 1154, 1180, 1198, 1231, 1247, 1261, 1286, 1313, 1320, 1329, 1334, 1357, 1361, 1395, 1456, 1473, 1519, 1557, 1621, 1638, 1654, 1666, 1677, 1690, 3061, 3126, 3135, 3138, 3148, 3157, 3168, 3169, 3172, 3180, 3185, 3195, 3571, 3675
Zero-point energy: 149.3 kcal/mol
Entropy at 298.15 K (vibrations below 60 cm^-1 counted as 60): 514.6 J/(mol K)
Rotational constants (GHz): 2.210, 0.141, 0.134

## Nc1ccc(/C=C/C=C\C=C\CF)cc1, C13H14FN

Frequencies (harmonic, cm-1): 21, 37, 46, 74, 106, 136, 158, 192, 217, 231, 263, 289, 327, 359, 378, 413, 435, 466, 529, 558, 617, 643, 653, 665, 726, 754, 811, 824, 828, 840, 869, 876, 944, 948, 959, 970, 992, 1012, 1030, 1043, 1053, 1091, 1123, 1147, 1175, 1198, 1231, 1251, 1272, 1287, 1294, 1312, 1320, 1344, 1350, 1361, 1422, 1450, 1474, 1509, 1556, 1619, 1632, 1654, 1667, 1677, 1702, 3038, 3078, 3135, 3146, 3151, 3166, 3167, 3171, 3176, 3184, 3194, 3198, 3568, 3672
Zero-point energy: 149.3 kcal/mol
Entropy at 298.15 K (vibrations below 60 cm^-1 counted as 60): 511.8 J/(mol K)
Rotational constants (GHz): 1.260, 0.184, 0.161